Enthalpies of isomers, computed (gas phase, 298.15 K)

C8H13F3O3 (±0.01 eV):

isomer: enthalpy above the lowest of these (eV)
CC[C@@H]1C[C@@H](OC(F)(F)F)O[C@@H]1OC: 0.000
CC[C@@H]1C[C@H](OC(F)(F)F)O[C@@H]1OC: 0.010
CC[C@@H]1C[C@@H](OC(F)(F)F)O[C@H]1OC: 0.012
CC[C@@H]1C[C@H](OC(F)(F)F)O[C@H]1OC: 0.065

C10H16N6O3S3 (±0.014 eV):

O=S(=O)(Nc1ncsn1)[C@@]12CNCN[C@@H]1SC[C@@H](/C=N\O)C2: 0.000
O=S(=O)(Nc1ncsn1)[C@@]12CNCN[C@@H]1SC[C@@H](/C=N/O)C2: 0.051
O=S(=O)(Nc1ncsn1)[C@@]12CNCN[C@@H]1SC[C@H](/C=N\O)C2: 0.067
O=S(=O)(Nc1ncsn1)[C@@]12CNCN[C@H]1SC[C@@H](/C=N/O)C2: 0.107

C10H19ClN2O2S (±0.011 eV):

O=S(=O)(N[C@@H]1CCCNC1)[C@@H]1CC[C@@H](Cl)C1: 0.000
O=S(=O)(N[C@@H]1CCCNC1)[C@H]1CC[C@@H](Cl)C1: 0.044
O=S(=O)(N[C@@H]1CCCNC1)[C@H]1CC[C@H](Cl)C1: 0.074
O=S(=O)(N[C@@H]1CCCNC1)[C@@H]1CC[C@H](Cl)C1: 0.119

C13H23FN2O4S (±0.013 eV):

C=C(F)[C@@]1(S(N)(=O)=O)CC[C@@H](C(=O)OC)CCN1C(C)C: 0.000
C=C(F)[C@@]1(S(N)(=O)=O)CC[C@H](C(=O)OC)CCN1C(C)C: 0.073

C11H14O3 (±0.01 eV):

OC[C@@H](C[C@H]1CO1)Oc1ccccc1: 0.000
OC[C@@H](C[C@@H]1CO1)Oc1ccccc1: 0.035

C4H7N (±0.007 eV):

C/C=C/C=N: 0.000
C/C=C\C=N: 0.088

C11H15NO (±0.01 eV):

CN(C)[C@@H](O)/C=C/c1ccccc1: 0.000
CN(C)[C@@H](O)/C=C\c1ccccc1: 0.086

C13H13F (±0.03 eV):

CC(C)c1ccc2cccc(F)c2c1: 0.000
CC(C)c1cccc2ccc(F)cc12: 0.060
C=C(C)/C=C/C=C/c1ccc(F)cc1: 1.608
Fc1ccc([C@@H]2C=C(C3CC3)C2)cc1: 2.722
Fc1ccc(C=C=CC2CCC2)cc1: 2.759